Geometry and vibrations, computed (isolated molecules, Å, at the energy minimum)

NCc1ccsn1, C4H6N2S:

13
C4H6N2S
S -0.3723 2.2691 1.1140
H -0.0411 0.8085 -2.1086
C -0.3192 2.3284 -0.5832
C -0.1170 1.0658 -1.0638
C 0.1974 -1.3497 -0.1708
N 0.2788 -2.1357 1.0443
H -0.5626 -1.9942 1.5884
C -0.0211 0.1337 0.0080
H -0.6118 -1.7428 -0.7889
H 1.1138 -1.4955 -0.7453
H -0.4323 3.2467 -1.1356
N -0.1397 0.6428 1.2182
H 1.0272 -1.7769 1.6233

Harmonic vibrations (cm^-1): 25, 179, 201, 264, 433, 481, 604, 630, 692, 750, 846, 850, 892, 913, 922, 981, 1086, 1131, 1190, 1217, 1352, 1390, 1400, 1440, 1486, 1554, 1679, 3042, 3080, 3223, 3248, 3506, 3580
Zero-point energy: 2.744 eV
Entropy at 298.15 K (vibrations below 60 cm^-1 counted as 60): 345.6 J/(mol K)
Rotational constants (GHz): 5.506, 1.583, 1.247

C=C(C)C/C(=N/C)C1CC1, C9H15N:

25
C9H15N
C 1.2914 -0.8919 2.0285
H -1.1886 -3.0758 0.6838
H -0.2133 0.2978 -2.2879
N -1.6408 -1.1442 -0.0774
H -1.7119 1.1835 -2.1477
C -0.6280 1.2869 -2.0875
C -0.6146 -0.4969 0.3216
C 1.9453 -0.2924 0.8292
H 1.8687 0.7726 0.6828
H -0.8673 -2.8623 -1.0423
C -0.7669 1.0016 0.4516
C -0.2168 1.7686 -0.7290
H -2.5278 -2.9811 -0.4649
H 0.7544 -0.2338 2.6950
H 0.8476 -2.1073 0.2496
H -1.8393 1.1883 0.5200
H 1.7575 -1.7415 2.5028
H -0.2881 1.9701 -2.8625
C 0.6940 -1.1175 0.6510
H 0.8485 3.1774 0.4270
C -1.5427 -2.5895 -0.2280
H 2.8659 -0.7351 0.4811
C 0.5587 2.8417 -0.5602
H 0.9143 3.4146 -1.4057
H -0.3002 1.3660 1.3690

Harmonic vibrations (cm^-1): 32, 50, 88, 123, 140, 190, 232, 248, 279, 300, 370, 411, 450, 481, 566, 674, 693, 777, 804, 834, 842, 908, 911, 920, 946, 989, 1026, 1046, 1056, 1062, 1084, 1090, 1098, 1136, 1150, 1207, 1216, 1233, 1289, 1317, 1341, 1400, 1417, 1432, 1450, 1469, 1480, 1486, 1496, 1497, 1518, 1520, 1692, 1705, 3011, 3034, 3042, 3075, 3095, 3096, 3128, 3131, 3137, 3149, 3160, 3195, 3225, 3238, 3257
Zero-point energy: 6.022 eV
Entropy at 298.15 K (vibrations below 60 cm^-1 counted as 60): 438.7 J/(mol K)
Rotational constants (GHz): 1.616, 1.102, 0.762

CS(=O)(=O)C/C=C/Cl, C4H7ClO2S:

15
C4H7ClO2S
H -0.5712 -1.5732 -0.1079
H -0.9079 0.9930 1.6223
C -0.2442 -0.8956 0.6794
O 2.1872 -1.6435 0.1389
C 1.3401 0.3945 -1.2359
H 0.9629 -0.2961 -1.9850
H 0.7039 1.2689 -1.1386
C -2.1748 0.4860 0.0278
Cl -3.2212 1.8440 0.1731
C -1.1379 0.2870 0.8358
H 2.3593 0.6897 -1.4740
O 1.8478 0.5259 1.3072
H -2.4449 -0.1882 -0.7719
H -0.1429 -1.4601 1.6082
S 1.4439 -0.4323 0.3205

Harmonic vibrations (cm^-1): 55, 65, 142, 192, 229, 255, 282, 311, 348, 463, 490, 525, 696, 763, 796, 862, 926, 967, 971, 988, 1087, 1164, 1180, 1261, 1298, 1316, 1352, 1384, 1448, 1462, 1463, 1678, 3058, 3063, 3125, 3169, 3179, 3197, 3202
Zero-point energy: 3.001 eV
Entropy at 298.15 K (vibrations below 60 cm^-1 counted as 60): 401.7 J/(mol K)
Rotational constants (GHz): 3.772, 0.597, 0.590

CC[C@@H]1CCN(B(O)O)[C@@]2(O)CCCC[C@]12NO, C11H23BN2O4:

41
C11H23BN2O4
O -1.7398 0.7593 0.1264
H 1.8323 -0.7210 1.7519
H 0.5637 0.9704 3.0475
H 0.5885 -1.4739 2.7221
C -1.1209 -3.3673 1.6904
C -0.9675 1.3650 -2.6071
H 0.7706 -2.2721 0.2857
N 1.6023 -0.1587 -0.9288
B 1.0756 2.6636 1.1897
C -0.3658 0.9739 -0.1849
H -0.9278 0.4332 2.3355
H 0.7662 2.1401 -1.5949
C -1.2424 -2.0558 0.9215
C -0.4003 0.0053 -2.9915
O 2.2741 -1.4034 -1.1880
H 2.0715 0.1936 -0.1027
H -1.8536 -1.3473 1.4794
H -0.9418 -0.4004 -3.8476
O 1.1235 3.6536 0.2410
H -2.1047 -3.7768 1.9175
H -0.5938 -3.2432 2.6362
C 0.1309 -1.4466 0.6070
H 1.8648 2.2160 2.9592
H 0.6439 0.1160 -3.2883
H 2.5869 -1.2823 -2.0868
H -0.7327 2.8784 -1.0797
N 0.3243 1.4626 1.0159
H -0.5769 -4.1088 1.1044
H -1.5695 -1.0924 -1.5856
H -2.0382 1.2644 -2.4175
O 1.8155 2.9281 2.3261
H 1.7188 4.3429 0.5397
H -0.8527 2.0743 -3.4277
C 0.7495 -0.8214 1.8628
C -0.5151 -0.9542 -1.8148
H -2.1337 1.6295 0.2381
C 0.1397 0.5410 2.1424
C -0.2756 1.9318 -1.3711
C 0.1931 -0.4306 -0.5643
H -0.0988 -1.9335 -2.0580
H -1.7840 -2.2534 -0.0012

Harmonic vibrations (cm^-1): 41, 47, 55, 85, 119, 141, 175, 182, 220, 224, 251, 265, 293, 305, 307, 321, 343, 345, 354, 379, 395, 405, 413, 434, 442, 494, 501, 515, 541, 547, 567, 597, 656, 666, 685, 763, 800, 810, 833, 860, 887, 898, 919, 934, 961, 981, 990, 1009, 1017, 1026, 1033, 1036, 1047, 1073, 1084, 1092, 1116, 1132, 1146, 1167, 1174, 1192, 1214, 1228, 1237, 1259, 1276, 1297, 1306, 1320, 1336, 1353, 1365, 1373, 1378, 1386, 1388, 1395, 1400, 1406, 1410, 1416, 1418, 1476, 1483, 1487, 1490, 1493, 1498, 1501, 1504, 1512, 1513, 1524, 3029, 3034, 3036, 3040, 3049, 3054, 3061, 3062, 3072, 3077, 3083, 3087, 3097, 3105, 3110, 3116, 3128, 3144, 3508, 3806, 3831, 3872, 3927
Zero-point energy: 9.811 eV
Entropy at 298.15 K (vibrations below 60 cm^-1 counted as 60): 558.9 J/(mol K)
Rotational constants (GHz): 0.524, 0.405, 0.313

CC[C@@H]1CCN(B(O)O)[C@]2(O)CCCC[C@@]12NO, C11H23BN2O4:

41
C11H23BN2O4
H 1.7641 -0.5719 -0.4361
H 0.7195 0.9162 2.9445
H -1.8112 -2.1491 0.0544
N 1.5481 0.4101 -0.3094
H 1.0620 2.9247 -0.9068
H -0.1901 3.9381 -0.2043
H 1.7856 -0.4050 2.5522
H 0.3859 1.0171 -2.5058
H 2.9956 1.5314 0.1616
H -0.5523 -3.2259 -0.5406
H 0.4896 -1.5256 -4.4100
C 0.1918 0.5047 0.2610
C 0.2154 -0.9020 3.9434
H -0.2187 -2.5602 1.8377
O 0.1934 -1.0307 -3.6481
C 0.0825 -1.8955 1.0274
C -0.8948 2.5084 -1.6647
H 1.1378 -2.1109 0.8264
N -0.4637 -1.2887 -1.2995
H -1.0793 2.0186 1.0748
H 0.7562 -0.6039 4.8410
C -0.7525 -2.2176 -0.1977
H -0.7747 3.1645 -2.5274
O -2.1006 0.0951 -0.4773
H -1.3132 0.7598 -2.8736
H -1.9367 2.6371 -1.3461
C -0.7433 0.0909 -0.9342
H -2.4251 0.9952 -0.5366
B -0.0581 -1.8247 -2.5483
H 0.3797 -3.5169 -3.4702
C -0.0768 1.9626 0.6409
C -0.6175 1.0720 -2.0969
O 0.1057 -3.1986 -2.6124
O 2.5262 0.8532 0.6518
C 0.0352 2.9234 -0.5358
C -0.0774 -0.4402 1.4611
H -1.1326 -0.2906 1.7118
H 0.6201 2.2569 1.4219
C 0.7398 -0.1505 2.7241
H -0.8428 -0.6913 4.1056
H 0.3275 -1.9803 3.8402

Harmonic vibrations (cm^-1): 39, 50, 57, 82, 102, 132, 143, 174, 182, 215, 227, 243, 253, 274, 289, 303, 334, 341, 357, 361, 366, 369, 390, 406, 441, 453, 486, 504, 532, 563, 570, 604, 625, 668, 722, 753, 781, 807, 840, 871, 886, 896, 922, 940, 958, 966, 979, 996, 1015, 1017, 1026, 1041, 1050, 1077, 1089, 1100, 1119, 1138, 1154, 1160, 1189, 1200, 1207, 1221, 1248, 1270, 1291, 1302, 1316, 1317, 1322, 1340, 1360, 1361, 1369, 1376, 1384, 1390, 1400, 1406, 1412, 1415, 1426, 1472, 1479, 1488, 1491, 1496, 1499, 1508, 1510, 1517, 1518, 1527, 2988, 3008, 3026, 3033, 3034, 3038, 3059, 3062, 3072, 3083, 3084, 3087, 3095, 3108, 3115, 3123, 3157, 3159, 3507, 3825, 3850, 3902, 3913
Zero-point energy: 9.782 eV
Entropy at 298.15 K (vibrations below 60 cm^-1 counted as 60): 571.9 J/(mol K)
Rotational constants (GHz): 0.538, 0.397, 0.300

C=CN1CCO[C@@H](C(=O)OC)C1, C8H13NO3:

25
C8H13NO3
C 1.3655 -0.2395 0.5356
O 1.1726 -0.6257 1.8705
H 0.1444 -2.3319 -2.6907
C 0.5289 0.9788 0.1642
O 0.7898 -2.5095 -0.1380
H -0.5996 2.8781 -1.2698
C 1.1242 -1.3949 -0.4340
H -2.0942 0.1168 2.0337
H 0.8948 1.8481 0.7283
H 0.6417 1.1787 -0.8979
C 1.1827 -2.0117 -2.6839
H 1.4480 -1.5496 -3.6274
H 2.4203 0.0233 0.4448
C -1.7910 1.6265 -0.0237
H -2.7930 1.4405 0.3440
C -1.0432 0.3503 1.8631
H 1.8200 -2.8678 -2.4805
O 1.3781 -0.9980 -1.6910
N -0.8624 0.7113 0.4621
H -2.4146 3.2166 -1.2208
H -0.2203 -1.0694 3.2524
C -0.1969 -0.8600 2.1857
C -1.5753 2.6314 -0.8811
H -0.5575 -1.7308 1.6382
H -0.7630 1.1883 2.5163

Harmonic vibrations (cm^-1): 47, 58, 103, 147, 163, 176, 209, 246, 291, 302, 350, 374, 408, 473, 518, 550, 635, 660, 715, 787, 825, 834, 862, 894, 959, 994, 1010, 1017, 1044, 1069, 1094, 1128, 1184, 1186, 1197, 1219, 1238, 1263, 1268, 1302, 1325, 1344, 1370, 1377, 1392, 1418, 1429, 1465, 1478, 1490, 1497, 1502, 1509, 1513, 1683, 1811, 2970, 2973, 3067, 3068, 3078, 3090, 3130, 3131, 3151, 3164, 3177, 3182, 3265
Zero-point energy: 5.756 eV
Entropy at 298.15 K (vibrations below 60 cm^-1 counted as 60): 447.0 J/(mol K)
Rotational constants (GHz): 1.263, 0.776, 0.563